# Calculated geometry (gas phase, Å, at the energy minimum)

52
C18H28N4O2
C 2.6473 2.6506 0.9485
C -0.7282 -2.8187 0.2922
C -3.0286 -1.5843 -1.9535
H -0.5653 -2.9209 -0.7781
C 1.8710 1.5317 0.7588
H -2.9300 -1.1378 2.3433
H 3.0512 3.8098 2.8269
C -2.2325 -1.9355 2.0863
O -3.1668 -2.8289 -1.3183
H 4.3893 3.6147 0.1488
H 1.3809 2.5358 -1.7825
H 4.6862 3.7497 -2.2372
O -1.8796 -0.8796 -1.5555
H 0.0906 0.0193 -1.8307
C 2.5630 2.9889 2.3291
C -2.9006 -3.3185 2.3281
H 4.2683 2.7478 -4.4428
H -4.4747 -4.1075 0.9876
H -2.8541 -4.6383 0.5655
H 2.3820 -0.0637 -0.5544
C 3.4732 2.3833 -1.3683
C 0.3336 0.2319 -0.7891
H -4.0618 -1.8904 0.2576
N 3.9252 3.1449 -2.5274
H -2.6504 1.3352 -0.4382
H -2.1808 -4.0290 2.7294
H -3.8172 0.1568 0.1768
C -3.2300 -2.5845 0.0707
C 1.7375 2.0643 2.9237
H 2.1894 1.1968 -2.6063
N 1.3374 1.1715 1.9665
H 0.5927 0.4991 2.0345
N -0.4794 -0.0328 0.1493
H -0.8574 -3.8143 0.7122
H -1.3339 -1.7971 2.6862
H -2.5877 0.8331 1.2523
C 3.3849 3.3203 -0.1681
C -1.7804 -0.5876 -0.1479
H -2.9154 -1.7719 -3.0161
C -1.9419 -1.9350 0.5863
H -3.9254 -0.9819 -1.7608
C -3.4319 -3.8009 0.9519
C 1.7013 0.8009 -0.5317
H 5.3355 2.0088 -3.4446
H 0.1622 -2.3814 0.7408
H -3.7038 -3.2360 3.0572
N 4.3595 2.2604 -3.5635
H 4.1853 1.5778 -1.1295
C 2.1239 1.7422 -1.6650
H 1.4035 1.9746 3.9418
C -2.7851 0.4933 0.2387
H 2.8679 4.2328 -0.4813

Structure: C[C@]1(/N=C/[C@H]2C[C@@H](NN)Cc3cc[nH]c32)OCO[C@H]2CCC[C@@]21C

52
C18H28N4O2
H -0.5020 -3.9288 3.2649
H -2.0180 1.9978 -0.7112
H 2.9515 0.1487 -0.7260
H 0.8168 -0.3517 -3.5783
C -3.2837 -0.7583 3.2536
H -0.0668 -2.9589 4.6520
H 1.6513 -0.8920 -1.3993
H 2.4535 1.3243 -4.8924
H 2.1554 3.5134 -4.0323
H 1.7658 -3.2350 2.9260
C 0.7144 -2.1948 1.3721
C 0.5101 2.8996 -2.7413
H -1.2254 1.8252 -4.3948
C -0.2587 -2.9101 3.5791
C -0.2742 -1.0338 1.1498
H -2.7953 0.2343 1.4506
N -2.5272 -0.4202 2.1621
H 1.6443 -1.9777 0.8471
C 1.2112 2.9803 -4.1154
C -1.3861 -1.9764 3.2661
C -1.3696 -1.1586 2.1614
H 0.2898 -3.1079 0.9454
H -1.5682 0.2768 -3.6023
C -0.8664 -1.1351 -0.2381
H 0.6018 3.5216 -4.8377
C 2.0256 0.1338 -1.2921
C -1.3141 1.3201 -3.4333
H 0.9392 -0.5014 3.3985
H -2.1433 1.7850 -2.9005
C -0.1828 0.9646 -1.1825
C 1.1057 0.6802 -3.3516
N -0.8584 -0.3367 -1.2279
C 1.4325 1.5203 -4.5716
H -0.5441 2.9191 -0.3568
H 1.3055 -1.2517 5.4228
H 0.2554 -0.0899 1.2584
N 1.6222 -1.2519 3.4155
H -1.0170 1.5862 0.6940
H -0.2981 3.6254 -2.6497
O 2.2862 0.6746 -2.5466
C 1.0118 -2.4519 2.8494
O 1.1022 0.9060 -0.5626
H -1.4203 -2.0649 -0.3918
H 1.2258 3.0859 -1.9422
H 0.7684 1.2557 -5.3930
H -4.2375 -0.2957 3.4325
N 2.0371 -1.4964 4.7644
H 2.8247 -0.8910 4.9468
C -0.0150 1.4570 -2.6408
H -2.9364 -2.1802 4.8751
C -0.9980 1.9315 -0.3385
C -2.6014 -1.7166 3.9627

Structure: C[C@]1(/N=C\[C@@H]2C[C@@H](NN)Cc3cc[nH]c32)OCO[C@@H]2CCC[C@@]21C